# Computed enthalpies of homolysis (gas phase, 298.15 K, from a machine-learned potential, ±0.4 kcal/mol)

## CC(C)N[N+](=O)[O-]

bond	radicals formed	enthalpy of homolysis (kcal/mol)
C-C	[CH3] + C[CH]N[N+](=O)[O-]	84.7
C-N	C[CH]C + [NH][N+](=O)[O-]	91.3
C-H	[CH2]C(C)N[N+](=O)[O-] + [H]	102.5
C-H	C[C](C)N[N+](=O)[O-] + [H]	95.8
N-H	CC(C)[N][N+](=O)[O-] + [H]	100.2
N-N	CC(C)[NH] + O=[N+][O-]	51.5

## CC(C)OP(=O)(O)O

bond	radicals formed	enthalpy of homolysis (kcal/mol)
C-C	[CH3] + C[CH]OP(=O)(O)O	90.6
C-O	C[CH]C + [O]P(=O)(O)O	95.3
O-P	CC(C)[O] + O=[P](O)O	114.8
O-P	CC(C)O[P](=O)O + [OH]	124.3
C-H	[CH2]C(C)OP(=O)(O)O + [H]	103.4
C-H	C[C](C)OP(=O)(O)O + [H]	97.8
O-H	CC(C)OP([O])(=O)O + [H]	113.8